## Computed electron affinities of radicals (gas phase, 298.15 K, ±0.5 kcal/mol)

radical	anion	electron affinity (kcal/mol)
FC(F)C1=N[N]N=N1	FC(F)c1nn[n-]n1	108.1
[CH2]C(=O)Nc1coc(C(C)=O)n1	[CH2-]C(=O)Nc1coc(C(C)=O)n1	50.0
CC(=O)[N]c1coc(C(C)=O)n1	CC(=O)[N-]c1coc(C(C)=O)n1	71.9
[CH2]C(=O)c1nc(NC(C)=O)co1	[CH2-]C(=O)c1nc(NC(C)=O)co1	54.6
[C]#CC(CO)OP(=O)(O)O	[C-]#CC(CO)OP(=O)(O)O	97.0
C#CC(CO)OP([O])(=O)O	C#CC(CO)OP(=O)([O-])O	112.6
O=C[C](C=CCF)CC(=O)O	O=C[C-](C=CCF)CC(=O)O	63.7
O=CC([CH]C(=O)O)C=CCF	O=CC(C=CCF)[CH-]C(=O)O	52.9
[O]C(=O)CC(C=O)C=CCF	O=CC(C=CCF)CC(=O)[O-]	90.0